Computed positions (pm), displacements from the relaxed shape (pm), forces (nN, ±0.014) and work on the way back, half of force times distance (zJ), distorted molecules. Atoms in the order of the SMILES, hydrogens last

C=C[C@H](OC/C=C/c1ccc(F)cc1)S(C)(=O)=O:

{"atoms": ["C", "C", "C", "O", "C", "C", "C", "C", "C", "C", "C", "F", "C", "C", "S", "C", "O", "O", "H", "H", "H", "H", "H", "H", "H", "H", "H", "H", "H", "H", "H", "H", "H"],
 "positions": [[114.6, 197.8, -309.9], [92.8, 247.2, -168.8], [-22.3, 180.7, -92.9], [-107.8, 99.8, -161.7], [-167.1, -5.1, -82.8], [-66.4, -100.4, -50.7], [-51.1, -138.1, 83.8], [33.5, -240.7, 148.3], [42.9, -243.7, 284.9], [117.9, -338.3, 339.4], [200.0, -435.6, 260.4], [298.0, -502.1, 312.9], [192.0, -399.9, 114.0], [122.8, -312.9, 49.7], [-101.3, 319.8, -7.1], [-167.0, 415.0, -142.4], [-209.1, 266.7, 73.6], [-10.4, 394.9, 50.5], [174.5, 245.5, -362.3], [39.8, 146.4, -352.9], [166.0, 289.1, -121.9], [21.9, 128.9, -6.7], [-224.9, 39.8, -9.1], [-241.8, -30.9, -172.7], [-20.4, -166.3, -121.4], [-114.7, -82.8, 155.9], [-21.3, -179.4, 343.4], [137.5, -347.9, 448.4], [270.9, -470.9, 54.2], [117.7, -303.8, -47.0], [-232.7, 496.5, -90.0], [-98.2, 442.4, -205.6], [-242.1, 327.8, -198.6]],
 "displacements": [[9.3, -8.8, -4.7], [-0.3, 11.5, 7.1], [-4.6, -2.6, -2.8], [0.0, -7.0, 2.2], [5.1, -6.2, 7.2], [8.3, 2.0, -5.6], [3.7, -8.1, -0.5], [-2.8, -10.5, 7.8], [2.5, 3.3, 5.8], [-6.2, 2.4, 0.9], [-4.3, -17.9, 3.8], [12.3, 6.7, 0.6], [-11.9, 4.3, -4.8], [3.2, -2.6, -11.8], [3.6, -1.4, 2.9], [12.3, 7.9, 2.6], [0.9, 1.6, 3.2], [-4.4, -10.7, -0.3], [-13.0, -0.8, 0.6], [5.6, 4.2, 1.7], [2.3, -11.1, 3.6], [-1.1, 0.1, -2.6], [1.8, -3.1, -3.7], [1.7, 9.3, -11.5], [-0.6, -12.2, 1.6], [-2.3, -9.0, -1.3], [2.0, 6.3, 1.8], [10.0, 6.4, 2.9], [2.3, -4.4, -4.5], [-1.3, -4.2, -0.9], [6.6, 10.7, 9.8], [3.2, -6.6, 2.3], [-0.2, -9.7, 1.5]],
 "forces": [[-7.213, 0.87, 17.654], [-6.272, -10.65, -13.649], [2.666, 2.142, 2.038], [1.1, 2.345, -1.404], [-3.041, 0.852, -8.519], [0.9, -5.035, 7.048], [-1.53, 1.695, -1.202], [0.721, 2.889, -8.106], [-3.097, 1.203, -2.564], [8.1, -8.714, 3.722], [-6.473, 10.455, -3.445], [0.658, -1.503, 0.218], [11.427, -12.882, 3.516], [-6.988, 4.318, 12.07], [-14.325, -9.73, -8.029], [-12.047, -5.877, 5.007], [0.408, 0.202, -0.929], [13.879, 10.28, 8.714], [9.573, 6.181, -7.49], [-3.759, -3.095, -2.043], [6.274, 4.717, 4.619], [0.099, -0.197, 0.107], [-1.118, 0.562, 2.947], [1.888, -1.038, 3.758], [0.356, 0.569, -1.28], [0.637, -0.179, -0.732], [0.247, 0.128, 0.072], [-0.838, 0.451, -1.204], [-3.004, 2.773, 1.906], [-0.312, 1.176, -7.921], [2.097, -2.287, -2.106], [5.876, 2.908, -5.057], [3.11, 4.47, 2.291]],
 "work": [[79.0], [109.0], [12.0], [10.0], [41.0], [21.0], [9.0], [48.0], [9.0], [34.0], [86.0], [1.0], [104.0], [88.0], [31.0], [91.0], [1.0], [87.0], [67.0], [19.0], [11.0], [0.0], [7.0], [25.0], [5.0], [-1.0], [-1.0], [4.0], [14.0], [-1.0], [16.0], [6.0], [20.0]]}

Sum of the work: 1051 zJ. Energy above the relaxed shape: 1083 zJ

C/N=C(/CC(C)(C)C)N(C)C:

{"atoms": ["C", "N", "C", "C", "C", "C", "C", "C", "N", "C", "C", "H", "H", "H", "H", "H", "H", "H", "H", "H", "H", "H", "H", "H", "H", "H", "H", "H", "H", "H", "H"],
 "positions": [[-293.7, 65.2, -119.2], [-135.9, 75.6, -122.3], [-75.6, 74.7, -14.5], [76.4, 99.8, -20.5], [159.3, -26.3, -60.0], [311.2, 16.3, -47.3], [127.8, -139.7, 32.2], [127.6, -69.8, -203.8], [-126.0, 41.9, 107.1], [-68.5, 99.4, 228.0], [-208.6, -75.9, 134.1], [-335.6, 95.4, -24.2], [-332.8, 123.1, -205.8], [-323.2, -33.6, -153.3], [94.1, 172.7, -108.6], [107.3, 146.9, 62.9], [327.2, 99.6, -118.7], [367.1, -78.3, -71.0], [327.9, 38.4, 52.7], [23.0, -179.2, 17.3], [141.2, -112.7, 135.8], [202.1, -223.7, 10.7], [184.8, -161.9, -230.2], [161.3, 0.7, -277.7], [21.3, -89.3, -223.0], [-141.7, 104.3, 305.5], [-28.4, 204.6, 213.2], [20.9, 35.1, 263.5], [-148.2, -155.4, 192.0], [-227.0, -116.3, 48.5], [-301.2, -49.4, 193.7]],
 "displacements": [[-5.0, -0.6, 1.5], [8.2, -0.1, 2.8], [0.7, 0.8, 2.2], [4.0, 0.8, 7.6], [3.5, 0.1, 3.0], [8.0, 5.7, 0.7], [4.4, 2.3, 0.8], [-2.0, 0.1, 3.1], [5.2, -9.0, -3.3], [-3.7, 0.6, -1.7], [-1.2, -5.4, 0.4], [-4.8, -2.0, 0.6], [-3.7, -5.4, -6.0], [-1.3, 2.6, -12.5], [6.4, -0.6, -2.3], [-4.1, 6.7, -2.0], [-1.5, 4.2, -6.9], [0.3, -5.0, 5.4], [1.3, 0.9, -2.5], [2.4, -3.4, -1.3], [3.6, 0.8, -0.1], [13.0, 2.9, -0.1], [-2.9, -2.6, -0.2], [2.8, -8.1, -1.0], [-2.8, 1.7, 0.0], [-3.6, 1.9, -4.7], [-1.0, 4.8, -1.6], [3.0, 0.5, 1.1], [-0.1, -12.8, 1.0], [7.7, 0.4, 9.0], [-2.6, -0.3, 4.0]],
 "forces": [[3.608, 0.218, -2.632], [-7.116, 0.365, -4.644], [4.328, -0.415, 1.83], [-2.201, -0.641, -8.152], [0.267, 1.999, -0.271], [-2.835, -3.366, -3.885], [0.398, -3.277, -0.403], [0.693, -1.536, -0.266], [-1.427, 0.307, 4.453], [3.943, -0.001, -0.813], [2.885, 3.248, 8.926], [-0.207, -0.072, 0.124], [0.854, 0.509, 1.457], [0.083, -0.795, 1.127], [-0.673, -1.431, 2.269], [2.247, 1.935, 4.705], [0.607, -0.894, 0.981], [-0.036, 1.919, -0.147], [0.966, 1.366, 2.841], [1.839, 0.61, 0.228], [-0.081, 0.139, 0.65], [-1.747, 1.273, 0.493], [-0.62, 0.598, 0.729], [0.047, 1.137, -0.299], [0.526, 0.204, 0.485], [-0.867, -0.178, 0.79], [-0.986, -2.082, -0.045], [-2.031, 1.486, -0.316], [-1.237, 1.998, -0.759], [-2.797, -4.019, -8.205], [1.568, -0.597, -1.254]],
 "work": [[11.0], [36.0], [-3.0], [36.0], [0.0], [22.0], [3.0], [1.0], [12.0], [7.0], [9.0], [-1.0], [7.0], [8.0], [4.0], [3.0], [6.0], [5.0], [2.0], [-1.0], [0.0], [10.0], [0.0], [4.0], [1.0], [0.0], [4.0], [3.0], [13.0], [48.0], [4.0]]}

Sum of the work: 256 zJ. Energy above the relaxed shape: 255 zJ

CSCCCC=[N+]=[N-]:

{"atoms": ["C", "S", "C", "C", "C", "C", "N", "N", "H", "H", "H", "H", "H", "H", "H", "H", "H", "H"],
 "positions": [[203.0, -168.4, 98.1], [59.4, -190.3, -31.9], [70.5, -6.7, -91.5], [-76.0, 24.7, -155.5], [-175.3, 62.4, -45.6], [-145.8, 150.5, 67.4], [-69.2, 107.9, 172.0], [-15.5, 64.2, 254.0], [168.4, -86.2, 150.3], [221.4, -262.9, 137.7], [307.1, -166.0, 13.2], [117.7, -29.8, -172.0], [98.3, 56.7, 5.5], [-49.8, 138.4, -202.3], [-95.4, -37.8, -209.3], [-197.4, -47.0, 9.5], [-260.4, 91.5, -85.1], [-161.0, 255.7, 48.7]],
 "displacements": [[0.9, 0.9, 9.9], [7.7, -16.6, -21.5], [4.8, 4.8, -2.0], [-8.1, -8.1, -8.2], [0.8, 8.9, -5.0], [-7.4, -3.0, 2.7], [8.5, -5.9, -0.2], [9.5, -11.2, -11.9], [-29.6, 1.1, -9.5], [13.3, 0.5, -4.6], [17.1, -6.7, -11.5], [-23.8, -13.6, -4.3], [-0.9, -3.4, 19.7], [2.4, 12.1, -0.9], [7.6, 2.9, 10.8], [1.1, -5.2, 2.2], [7.5, 4.1, 3.5], [-11.8, -4.5, -6.0]],
 "forces": [[3.126, -2.208, -11.066], [1.491, 1.867, 2.302], [-9.278, -0.786, 9.143], [11.891, 27.583, 19.922], [4.178, -10.658, 4.934], [2.552, 0.674, 1.784], [-9.403, 6.996, -14.145], [6.976, -5.521, 10.807], [0.537, 2.276, 2.321], [-0.37, -1.921, 2.401], [-4.701, 1.485, 4.713], [7.343, 0.174, -7.114], [-0.184, -1.78, -4.807], [-1.275, -5.048, 0.36], [-7.058, -19.439, -17.659], [0.208, 3.854, -2.32], [-6.773, 2.195, -3.047], [0.735, 0.255, 1.469]],
 "work": [[54.0], [35.0], [33.0], [242.0], [58.0], [8.0], [59.0], [0.0], [18.0], [8.0], [72.0], [73.0], [44.0], [32.0], [150.0], [12.0], [26.0], [9.0]]}

Sum of the work: 936 zJ. Energy above the relaxed shape: 928 zJ

COC(=O)C/C=C/CC=[N+]=[N-]:

{"atoms": ["C", "O", "C", "O", "C", "C", "C", "C", "C", "N", "N", "H", "H", "H", "H", "H", "H", "H", "H", "H", "H"],
 "positions": [[369.9, 212.3, -83.0], [223.1, 212.1, -102.7], [150.4, 138.9, -18.2], [213.4, 87.8, 74.0], [0.8, 139.1, -47.1], [-68.0, 49.5, 42.3], [-148.7, -43.7, 0.3], [-226.1, -139.1, 87.1], [-177.6, -280.3, 63.6], [-270.7, -375.6, 12.5], [-351.7, -449.7, -26.3], [401.6, 111.1, -81.9], [386.2, 256.1, 12.9], [406.4, 274.5, -166.4], [-3.6, 119.7, -147.1], [-23.5, 245.0, -21.0], [-59.9, 51.6, 156.8], [-165.0, -60.2, -107.8], [-332.8, -131.9, 64.3], [-214.3, -125.1, 184.7], [-86.0, -320.1, 80.1]],
 "displacements": [[5.1, -1.9, -1.6], [-0.3, 3.0, 0.9], [-4.8, -0.8, -7.1], [6.6, 2.1, -9.1], [-6.5, -2.7, -5.9], [2.0, 1.9, -2.9], [3.6, 1.9, 2.6], [2.9, 1.9, 2.5], [10.3, 3.3, 2.4], [3.1, -5.7, -5.0], [-0.1, -5.2, -5.5], [-5.2, -2.9, 0.5], [-0.2, -4.8, -1.4], [1.5, 1.1, -3.5], [3.5, -0.4, -0.2], [2.3, 0.1, 5.1], [-3.9, -5.7, 4.5], [-0.6, -2.8, 1.7], [3.2, 0.5, -0.3], [-0.5, -11.0, -4.7], [1.7, 0.2, 4.0]],
 "forces": [[-3.257, 1.328, -0.895], [-0.211, 0.986, -2.458], [4.673, -0.294, 2.596], [-3.06, -0.534, -0.497], [4.133, 3.82, 4.995], [-0.676, -0.903, 4.74], [-2.504, -2.394, -2.051], [-0.179, -2.133, -6.471], [-9.208, -3.127, -3.665], [1.505, 2.021, 1.2], [3.114, 2.764, 1.367], [0.896, -1.18, -0.344], [0.717, 0.551, 0.8], [-0.102, -0.886, 0.878], [-1.446, -0.703, -4.32], [-0.306, -0.906, -1.092], [0.632, 1.004, -2.964], [0.218, 0.268, 0.868], [0.225, -0.206, -0.006], [0.834, 2.075, 6.604], [4.003, -1.549, 0.714]],
 "work": [[9.0], [0.0], [20.0], [8.0], [33.0], [8.0], [9.0], [10.0], [57.0], [6.0], [11.0], [1.0], [2.0], [2.0], [2.0], [3.0], [11.0], [0.0], [0.0], [27.0], [-5.0]]}

Sum of the work: 216 zJ. Energy above the relaxed shape: 221 zJ

CO/C=C/OO:

{"atoms": ["C", "O", "C", "C", "O", "O", "H", "H", "H", "H", "H", "H"],
 "positions": [[-101.2, -110.4, -136.3], [-54.9, -166.2, -7.2], [7.8, -67.5, 76.7], [6.5, 66.7, 55.0], [53.8, 150.4, 140.9], [177.3, 213.7, 93.5], [-160.0, -196.3, -174.9], [-190.0, -43.4, -103.3], [-24.4, -59.8, -179.9], [44.9, -114.6, 159.2], [-15.8, 121.5, -33.0], [237.6, 172.0, 121.0]],
 "displacements": [[3.1, -2.5, -6.7], [-4.0, -10.5, 0.2], [3.2, -5.3, 4.7], [-3.4, -3.1, 4.7], [-4.4, 2.5, -11.3], [3.7, -7.7, -4.7], [-15.7, -2.0, 6.5], [-6.1, -7.8, 7.7], [2.0, 1.4, 10.2], [1.2, -10.7, -4.5], [9.0, -0.2, 4.7], [-7.0, 12.1, 0.4]],
 "forces": [[-7.767, -2.434, 7.292], [2.154, 3.791, 0.775], [-3.855, -0.103, -6.037], [-0.118, -3.768, -3.738], [2.704, 2.466, 6.906], [-21.852, 16.575, -11.733], [2.137, 0.85, -1.293], [2.623, -0.43, -1.425], [2.819, 1.489, -3.048], [1.465, -1.286, 3.51], [-1.34, -0.842, -2.023], [21.031, -16.309, 10.811]],
 "work": [[33.0], [24.0], [20.0], [3.0], [42.0], [77.0], [22.0], [12.0], [12.0], [0.0], [11.0], [170.0]]}

Sum of the work: 425 zJ. Energy above the relaxed shape: 392 zJ